## Electron affinities of radicals (calculated, gas phase, 298.15 K, ±0.5 kcal/mol)

radical: anion; electron affinity (kcal/mol)
[C]#CC=CNC(C)C=C: [C-]#CC=CNC(C)C=C; 56.2
C#CC=C[N]C(C)C=C: C#CC=C[N-]C(C)C=C; 39.9
[C]#Cc1coc(CC)n1: [C-]#Cc1coc(CC)n1; 72.5
COC(=O)[CH]CCS: COC(=O)[CH-]CCS; 44.2
COC(=O)CCC[S]: COC(=O)CCC[S-]; 50.2
C=CC[N]S(=O)(=O)CF: C=CC[N-]S(=O)(=O)CF; 76.4
C=CCNS(=O)(=O)[CH]F: C=CCNS(=O)(=O)[CH-]F; 48.4
C=CCC=NCC[NH]: C=CCC=NCC[NH-]; 23.1
[NH]C(=O)CSC[N+](=O)[O-]: [NH-]C(=O)CSC[N+](=O)[O-]; 83.2
NC(=O)[CH]SC[N+](=O)[O-]: NC(=O)[CH-]SC[N+](=O)[O-]; 57.9
[NH]CCC=CC[N+](=O)[O-]: [NH-]CCC=CC[N+](=O)[O-]; 31.0